Relaxed molecules: calculated positions (Å); atoms in the order of the SMILES, hydrogens last

28
C8H16O4
C 2.899 -1.943 -1.824
C 2.329 -0.786 -1.062
O 2.193 0.326 -1.521
O 1.991 -1.146 0.177
C 1.658 -0.132 1.172
O 2.744 0.668 1.429
C 0.411 0.708 0.855
O 0.757 1.887 0.154
C -0.688 -0.091 0.178
C -2.009 0.662 0.036
C -2.623 1.002 1.390
C -2.983 -0.166 -0.791
H 3.877 -2.187 -1.410
H 2.998 -1.677 -2.870
H 2.264 -2.817 -1.706
H 1.465 -0.759 2.038
H 2.578 1.502 0.968
H 0.067 1.055 1.830
H 1.150 1.593 -0.684
H -0.341 -0.391 -0.814
H -0.855 -1.014 0.745
H -1.805 1.595 -0.494
H -2.782 0.095 1.977
H -3.591 1.486 1.259
H -1.995 1.678 1.968
H -2.573 -0.396 -1.774
H -3.203 -1.112 -0.290
H -3.926 0.361 -0.934

Bonds of each atom but hydrogen, with their lengths:
C1: C2 1.498, H13 1.090, H14 1.084, H15 1.087
C2: C1 1.498, O3 1.211, O4 1.334
O3: C2 1.211
O4: C2 1.334, C5 1.459
C5: O4 1.459, O6 1.373, C7 1.537, H16 1.086
O6: C5 1.373, H17 0.967
C7: C5 1.537, O8 1.415, C9 1.518, H18 1.091
O8: C7 1.415, H19 0.971
C9: C7 1.518, C10 1.527, H20 1.093, H21 1.096
C10: C9 1.527, C11 1.525, C12 1.523, H22 1.092
C11: C10 1.525, H23 1.092, H24 1.090, H25 1.089
C12: C10 1.523, H26 1.090, H27 1.093, H28 1.090

Double bond: C2=O3

SMILES: CC(=O)O[C@@H](O)[C@@H](O)CC(C)C

15
C6H6ClNO
O 2.847 -0.462 -0.232
C 1.983 0.438 0.403
C 0.537 0.122 0.115
N 0.306 -0.926 -0.671
C -0.955 -1.253 -0.967
C -2.048 -0.547 -0.491
C -1.822 0.548 0.335
C -0.514 0.879 0.636
Cl -0.171 2.231 1.655
H 2.279 -1.080 -0.713
H 2.139 0.416 1.485
H 2.190 1.461 0.074
H -1.086 -2.112 -1.610
H -3.050 -0.845 -0.755
H -2.636 1.133 0.738

Bonds of each atom but hydrogen, with their lengths:
O1: C2 1.400, H10 0.967
C2: O1 1.400, C3 1.508, H11 1.093, H12 1.094
C3: C2 1.508, N4 1.330, C8 1.396
N4: C3 1.330, C5 1.336
C5: N4 1.336, C6 1.386, H13 1.081
C6: C5 1.386, C7 1.390, H14 1.078
C7: C6 1.390, C8 1.382, H15 1.080
C8: C3 1.396, C7 1.382, Cl9 1.727
Cl9: C8 1.727

Aromatic bonds: C3:N4, C3:C8, N4:C5, C5:C6, C6:C7, C7:C8

SMILES: OCc1ncccc1Cl